Calculated positions (Å), relaxed molecules. Atoms in the order of the SMILES, hydrogens last

Positions:
O1 0.09 -1.56 2.25
C2 0.03 -1.09 1.14
N3 -0.41 -1.59 -0.06
C4 -0.37 -0.27 -0.75
B5 0.55 -0.23 -2.05
O6 0.54 0.82 -2.91
O7 1.41 -1.24 -2.31
C8 0.28 0.30 0.55
C9 -0.49 1.36 1.31
O10 0.04 1.52 2.61
H11 -1.03 -2.37 -0.21
H12 -1.37 0.14 -0.90
H13 -0.09 1.50 -2.70
H14 1.34 -1.93 -1.65
H15 1.33 0.56 0.47
H16 -1.55 1.09 1.35
H17 -0.40 2.33 0.82
H18 0.07 0.65 3.02

Bonds of each atom but hydrogen, with their lengths:
O1: C2 1.21
C2: O1 1.21, N3 1.37, C8 1.53
N3: C2 1.37, C4 1.49, H11 1.01
C4: N3 1.49, B5 1.59, C8 1.56, H12 1.09
B5: C4 1.59, O6 1.36, O7 1.35
O6: B5 1.36, H13 0.95
O7: B5 1.35, H14 0.96
C8: C2 1.53, C4 1.56, C9 1.51, H15 1.08
C9: C8 1.51, O10 1.41, H16 1.09, H17 1.09
O10: C9 1.41, H18 0.96

Double bond: O1=C2

SMILES: O=C1N[C@H](B(O)O)[C@H]1CO


Positions:
C1 2.01 2.35 -3.13
C2 1.66 1.34 -2.35
C3 0.29 1.17 -1.75
C4 0.33 1.23 -0.25
C5 0.06 0.18 0.53
S6 0.28 0.21 2.27
C7 -1.09 -0.87 2.78
C8 -0.93 -2.26 2.28
C9 -1.78 -2.83 1.42
H10 1.31 3.12 -3.41
H11 3.02 2.43 -3.53
H12 2.39 0.58 -2.08
H13 -0.14 0.21 -2.06
H14 -0.36 1.96 -2.14
H15 0.64 2.17 0.20
H16 -0.25 -0.77 0.11
H17 -2.04 -0.43 2.46
H18 -1.05 -0.84 3.87
H19 -0.06 -2.80 2.63
H20 -1.62 -3.84 1.07
H21 -2.65 -2.30 1.06

Bonds of each atom but hydrogen, with their lengths:
C1: C2 1.32, H10 1.08, H11 1.09
C2: C1 1.32, C3 1.51, H12 1.09
C3: C2 1.51, C4 1.50, H13 1.10, H14 1.09
C4: C3 1.50, C5 1.34, H15 1.09
C5: C4 1.34, S6 1.75, H16 1.08
S6: C5 1.75, C7 1.82
C7: S6 1.82, C8 1.49, H17 1.09, H18 1.09
C8: C7 1.49, C9 1.34, H19 1.08
C9: C8 1.34, H20 1.08, H21 1.08

Double bonds: C1=C2, C4=C5, C8=C9

SMILES: C=CC/C=C/SCC=C


Positions:
C1 4.50 -2.50 -2.54
C2 3.23 -2.04 -1.99
C3 2.18 -1.63 -1.56
C4 0.90 -1.21 -0.97
C5 0.76 -1.76 0.45
O6 0.96 -3.16 0.47
C7 -0.64 -1.54 1.03
O8 -1.58 -2.27 0.27
C9 -1.02 -0.09 1.05
C10 -0.39 0.78 1.95
C11 -0.69 2.13 1.96
C12 -1.63 2.64 1.06
O13 -1.86 3.98 1.15
C14 -2.82 4.52 0.27
C15 -2.26 1.79 0.16
C16 -1.95 0.43 0.16
H17 4.40 -3.49 -2.97
H18 5.26 -2.55 -1.76
H19 4.85 -1.82 -3.32
H20 0.07 -1.57 -1.58
H21 0.84 -0.12 -0.94
H22 1.49 -1.26 1.10
H23 1.73 -3.36 -0.07
H24 -0.61 -1.92 2.05
H25 -1.20 -3.15 0.17
H26 0.32 0.39 2.66
H27 -0.21 2.80 2.66
H28 -3.80 4.08 0.43
H29 -2.53 4.38 -0.77
H30 -2.87 5.58 0.49
H31 -3.00 2.16 -0.53
H32 -2.45 -0.23 -0.53

Bonds of each atom but hydrogen, with their lengths:
C1: C2 1.46, H17 1.08, H18 1.09, H19 1.09
C2: C1 1.46, C3 1.21
C3: C2 1.21, C4 1.47
C4: C3 1.47, C5 1.53, H20 1.09, H21 1.09
C5: C4 1.53, O6 1.41, C7 1.53, H22 1.10
O6: C5 1.41, H23 0.96
C7: C5 1.53, O8 1.41, C9 1.50, H24 1.09
O8: C7 1.41, H25 0.96
C9: C7 1.50, C10 1.40, C16 1.39
C10: C9 1.40, C11 1.38, H26 1.08
C11: C10 1.38, C12 1.40, H27 1.08
C12: C11 1.40, O13 1.36, C15 1.39
O13: C12 1.36, C14 1.41
C14: O13 1.41, H28 1.09, H29 1.09, H30 1.08
C15: C12 1.39, C16 1.39, H31 1.08
C16: C9 1.39, C15 1.39, H32 1.08

Triple bond: C2#C3
Aromatic bonds: C9:C10, C9:C16, C10:C11, C11:C12, C12:C15, C15:C16

SMILES: CC#CC[C@H](O)[C@H](O)c1ccc(OC)cc1


Positions:
N1 -1.74 -3.07 -3.17
C2 -0.62 -2.58 -2.38
C3 -1.14 -2.17 -1.01
O4 -2.21 -1.27 -1.15
C5 -0.06 -1.56 -0.18
C6 -0.09 -0.32 0.30
C7 1.04 0.19 1.10
O8 1.98 -0.52 1.43
C9 1.03 1.63 1.53
C10 1.93 2.05 2.50
C11 1.93 3.38 2.89
N12 1.11 4.30 2.38
C13 0.25 3.90 1.44
C14 0.17 2.58 0.99
H15 -1.54 -3.05 -4.16
H16 -1.96 -4.02 -2.93
H17 -0.22 -1.68 -2.87
H18 0.20 -3.30 -2.27
H19 -1.48 -3.08 -0.50
H20 -2.70 -1.59 -1.92
H21 0.81 -2.18 0.03
H22 -0.95 0.30 0.11
H23 2.62 1.34 2.94
H24 2.61 3.73 3.65
H25 -0.40 4.65 1.03
H26 -0.55 2.33 0.22

Bonds of each atom but hydrogen, with their lengths:
N1: C2 1.46, H15 1.01, H16 1.00
C2: N1 1.46, C3 1.52, H17 1.10, H18 1.10
C3: C2 1.52, O4 1.41, C5 1.49, H19 1.10
O4: C3 1.41, H20 0.97
C5: C3 1.49, C6 1.33, H21 1.09
C6: C5 1.33, C7 1.48, H22 1.08
C7: C6 1.48, O8 1.22, C9 1.50
O8: C7 1.22
C9: C7 1.50, C10 1.39, C14 1.39
C10: C9 1.39, C11 1.39, H23 1.08
C11: C10 1.39, N12 1.33, H24 1.08
N12: C11 1.33, C13 1.34
C13: N12 1.34, C14 1.40, H25 1.07
C14: C9 1.39, C13 1.40, H26 1.08

Double bonds: C5=C6, C7=O8
Aromatic bonds: C9:C10, C9:C14, C10:C11, C11:N12, N12:C13, C13:C14

SMILES: NC[C@H](O)/C=C/C(=O)c1ccncc1